## Proton affinities, computed (isolated molecules, 298.15 K, machine-learned potential, ±0.6 kcal/mol)

### COc1ccc(C=C=CC2CCC2)cc1

ion formed                   atom  proton affinity (kcal/mol)
C[OH+]c1ccc(C=C=CC2CCC2)cc1  O     190.7

### O=CCNS(=O)(=O)Cc1ccccc1

ion formed                   atom  proton affinity (kcal/mol)
O=CCNS(=O)(=[OH+])Cc1ccccc1  O     203.0

### CCc1cccc(C(=O)O)c1C(F)(F)F

ion formed                      atom  proton affinity (kcal/mol)
CCc1cccc(C(O)=[OH+])c1C(F)(F)F  O     198.2

### Cc1nccc(C(C)(C)C)n1

ion formed               atom  proton affinity (kcal/mol)
Cc1nccc(C(C)(C)C)[nH+]1  N     224.9
Cc1nc(C(C)(C)C)cc[nH+]1  N     224.2

### CCC1CCCCC1C(N)=O

ion formed            atom  proton affinity (kcal/mol)
CCC1CCCCC1C(N)=[OH+]  O     215.4

### O=C(O)C(CO)CB(O)O

ion formed              atom  proton affinity (kcal/mol)
OCC(CB(O)O)C(O)=[OH+]   O     207.8
O=C(O)C(C[OH2+])CB(O)O  O     202.2